# Reaction thermochemistry, computed (gas phase, 298.15 K, ±2 to 5 kJ/mol)

reaction: type; heat of reaction (kJ/mol)
CC(C)c1cccc(C=CCCl)c1 + C (methane) ⇌ C=Cc1cccc(C(C)C)c1 + CCCl (chloroethane): exchange of groups with methane; 17.2
CC(C)c1cccc(C=CCCl)c1 + ClCl (chlorine) ⇌ CC(C)c1cc(Cl)cc(C=CCCl)c1 + Cl (hydrogen chloride): chlorination of the aromatic ring; -123.9
CC(C)c1cccc(C=CCCl)c1 + Cl (hydrogen chloride) ⇌ CC(C)c1cccc(C(Cl)CCCl)c1: addition of hydrogen chloride to the C=C bond; -57.2
CC(C)c1cccc(C=CCCl)c1 + Cl (hydrogen chloride) ⇌ CC(C)c1cccc(CC(Cl)CCl)c1: addition of hydrogen chloride to the C=C bond; -59.7
CC(C)c1cccc(C=CCCl)c1 + O[N+](=O)[O-] (nitric acid) ⇌ CC(C)c1ccc([N+](=O)[O-])c(C=CCCl)c1 + O (water): nitration of the aromatic ring with nitric acid; -115.9
CC(C)c1cccc(C=CCCl)c1 + O[N+](=O)[O-] (nitric acid) ⇌ CC(C)c1cccc(C=CCCl)c1[N+](=O)[O-] + O (water): nitration of the aromatic ring with nitric acid; -109.2
CC(C)c1cccc(C=CCCl)c1 + Br (hydrogen bromide) ⇌ CC(C)c1cccc(C(Br)CCCl)c1: addition of hydrogen bromide to the C=C bond; -66.5
CC(C)c1cccc(C=CCCl)c1 + C=CC=C (1,3-butadiene) ⇌ CC(C)c1cccc(C2CC=CCC2CCl)c1: Diels-Alder reaction with 1,3-butadiene; -164.0
CC(=CC=O)c1ccc(C#N)cc1 + O[N+](=O)[O-] (nitric acid) ⇌ CC(=CC=O)c1ccc(C#N)c([N+](=O)[O-])c1 + O (water): nitration of the aromatic ring with nitric acid; -96.7
CC(=CC=O)c1ccc(C#N)cc1 + ClCl (chlorine) ⇌ CC(=CC=O)c1ccc(C#N)cc1Cl + Cl (hydrogen chloride): chlorination of the aromatic ring; -116.6
CC(=CC=O)c1ccc(C#N)cc1 + O (water) ⇌ CC(=CC(O)O)c1ccc(C#N)cc1: hydration of the carbonyl group; -17.8
CC(=CC=O)c1ccc(C#N)cc1 + [H][H] (hydrogen) ⇌ CC(CC=O)c1ccc(C#N)cc1: hydrogenation of the C=C bond; -106.1
CC(=CC=O)c1ccc(C#N)cc1 + C=CC=C (1,3-butadiene) ⇌ CC1(c2ccc(C#N)cc2)CC=CCC1C=O: Diels-Alder reaction with 1,3-butadiene; -143.3
CC(=CC=O)c1ccc(C#N)cc1 + ClCl (chlorine) ⇌ CC(=CC=O)c1ccc(C#N)c(Cl)c1 + Cl (hydrogen chloride): chlorination of the aromatic ring; -113.3
CC(=CC=O)c1ccc(C#N)cc1 + O (water) ⇌ CC(=CC=O)c1ccc(C(N)=O)cc1: addition of water to the C≡N bond; -76.4
CC(=CC=O)c1ccc(C#N)cc1 + Br (hydrogen bromide) ⇌ CC(Br)(CC=O)c1ccc(C#N)cc1: addition of hydrogen bromide to the C=C bond; -48.9
CS(=O)(=O)CC#CCC#N + C (methane) ⇌ C#N (hydrogen cyanide) + CCC#CCS(C)(=O)=O: exchange of groups with methane; 18.8
CS(=O)(=O)CC#CCC#N + C (methane) ⇌ C#CCC#N (cyanomethylacetylene) + CCS(C)(=O)=O: exchange of groups with methane; 16.6
CS(=O)(=O)CC#CCC#N + ClCl (chlorine) ⇌ N#CCC#CCS(=O)(=O)CCl + Cl (hydrogen chloride): chlorination of a saturated carbon; -95.9
CS(=O)(=O)CC#CCC#N + ClCl (chlorine) ⇌ CS(=O)(=O)CC#CC(Cl)C#N + Cl (hydrogen chloride): chlorination of a saturated carbon; -83.5
CS(=O)(=O)CC#CCC#N + [H][H] (hydrogen) ⇌ CS(=O)(=O)CC=CCC#N: hydrogenation of the C#C bond to C=C; -185.5
CS(=O)(=O)CC#CCC#N + O (water) ⇌ CS(=O)(=O)CC#CCC(N)=O: addition of water to the C≡N bond; -103.5
Cc1scc2c1CS2 + ClCl (chlorine) ⇌ Cc1sc(Cl)c2c1CS2 + Cl (hydrogen chloride): chlorination of the aromatic ring; -104.6
Cc1scc2c1CS2 + O[N+](=O)[O-] (nitric acid) ⇌ Cc1sc([N+](=O)[O-])c2c1CS2 + O (water): nitration of the aromatic ring with nitric acid; -115.3
Cc1scc2c1CS2 + ClCl (chlorine) ⇌ Cc1scc2c1C(Cl)S2 + Cl (hydrogen chloride): chlorination of a saturated carbon; -115.9
Cc1scc2c1CS2 + ClCl (chlorine) ⇌ ClCc1scc2c1CS2 + Cl (hydrogen chloride): chlorination of a saturated carbon; -108.5
Cc1scc2c1CS2 + OO (hydrogen peroxide) ⇌ Cc1scc2c1CS2=O + O (water): oxidation of the sulfur atom with hydrogen peroxide; -210.2
COC(=O)C1CC(=O)N(C(F)(F)F)C1 + ClCl (chlorine) ⇌ COC(=O)C1CN(C(F)(F)F)C(=O)C1Cl + Cl (hydrogen chloride): chlorination of a saturated carbon; -107.2
COC(=O)C1CC(=O)N(C(F)(F)F)C1 + C (methane) ⇌ CC1CC(=O)N(C(F)(F)F)C1 + COC=O (methyl formate): exchange of groups with methane; 29.7
COC(=O)C1CC(=O)N(C(F)(F)F)C1 + O (water) ⇌ CO (methanol) + O=C(O)C1CC(=O)N(C(F)(F)F)C1: hydrolysis of the C(=O)-O bond; 22.7
COC(=O)C1CC(=O)N(C(F)(F)F)C1 + ClCl (chlorine) ⇌ O=C(OCCl)C1CC(=O)N(C(F)(F)F)C1 + Cl (hydrogen chloride): chlorination of a saturated carbon; -116.2
NCCS(=O)(=O)NC[N+](=O)[O-] + C (methane) ⇌ CCN (ethylamine) + CS(=O)(=O)NC[N+](=O)[O-]: exchange of groups with methane; 14.5
NCCS(=O)(=O)NC[N+](=O)[O-] + 3 [H][H] (hydrogen) ⇌ NCCS(=O)(=O)NCN + 2 O (water): reduction of the nitro group with hydrogen; -450.6
NCCS(=O)(=O)NC[N+](=O)[O-] + C (methane) ⇌ CCS(=O)(=O)NC[N+](=O)[O-] + CN (methylamine): exchange of groups with methane; 16.1
NCCS(=O)(=O)NC[N+](=O)[O-] + ClCl (chlorine) ⇌ NCC(Cl)S(=O)(=O)NC[N+](=O)[O-] + Cl (hydrogen chloride): chlorination of a saturated carbon; -105.9
NCCS(=O)(=O)NC[N+](=O)[O-] + ClCl (chlorine) ⇌ NC(Cl)CS(=O)(=O)NC[N+](=O)[O-] + Cl (hydrogen chloride): chlorination of a saturated carbon; -154.7
CC(=O)CNS(=O)(=O)CNC(C)=O + [H][H] (hydrogen) ⇌ CC(=O)NCS(=O)(=O)NCC(C)O: hydrogenation of the C=O bond; -48.6
CC(=O)CNS(=O)(=O)CNC(C)=O + NO (hydroxylamine) ⇌ CC(=O)NCS(=O)(=O)NCC(C)=NO + O (water): oxime formation; -22.4
CC(=O)CNS(=O)(=O)CNC(C)=O + C#N (hydrogen cyanide) ⇌ CC(=O)NCS(=O)(=O)NCC(C)(O)C#N: addition of hydrogen cyanide to the carbonyl group; -32.1
CC(=O)CNS(=O)(=O)CNC(C)=O + CO (methanol) ⇌ COC(C)(O)CNS(=O)(=O)CNC(C)=O: addition of methanol to the carbonyl group; -34.6
CC(=O)CNS(=O)(=O)CNC(C)=O + CN (methylamine) ⇌ CN=C(C)CNS(=O)(=O)CNC(C)=O + O (water): imine formation with methylamine; 16.1
CC(=O)CNS(=O)(=O)CNC(C)=O + ClCl (chlorine) ⇌ CC(=O)CNS(=O)(=O)CNC(=O)CCl + Cl (hydrogen chloride): chlorination of a saturated carbon; -92.7
CC(=O)CNS(=O)(=O)CNC(C)=O + ClCl (chlorine) ⇌ CC(=O)NCS(=O)(=O)NCC(=O)CCl + Cl (hydrogen chloride): chlorination of a saturated carbon; -89.4
CC(=O)CNS(=O)(=O)CNC(C)=O + O (water) ⇌ CC(=O)CNS(=O)(=O)CN + CC(=O)O (acetic acid): hydrolysis of the C(=O)-N bond; 29.5
CCOC(=O)c1cc(N)cc2nnc(OC)nc12 + ClCl (chlorine) ⇌ CCOC(=O)c1cc(N)c(Cl)c2nnc(OC)nc12 + Cl (hydrogen chloride): chlorination of the aromatic ring; -117.5
CCOC(=O)c1cc(N)cc2nnc(OC)nc12 + O[N+](=O)[O-] (nitric acid) ⇌ CCOC(=O)c1cc(N)c([N+](=O)[O-])c2nnc(OC)nc12 + O (water): nitration of the aromatic ring with nitric acid; -98.4
CCOC(=O)c1cc(N)cc2nnc(OC)nc12 + C (methane) ⇌ CCOC=O + COc1nnc2cc(N)cc(C)c2n1: exchange of groups with methane; 17.5
CCOC(=O)c1cc(N)cc2nnc(OC)nc12 + ClCl (chlorine) ⇌ CCOC(=O)c1c(Cl)c(N)cc2nnc(OC)nc12 + Cl (hydrogen chloride): chlorination of the aromatic ring; -116.6
CCOC(=O)c1cc(N)cc2nnc(OC)nc12 + ClCl (chlorine) ⇌ CCOC(=O)c1cc(N)cc2nnc(OCCl)nc12 + Cl (hydrogen chloride): chlorination of a saturated carbon; -120.7
CCOC(=O)c1cc(N)cc2nnc(OC)nc12 + C (methane) ⇌ CC (ethane) + COC(=O)c1cc(N)cc2nnc(OC)nc12: exchange of groups with methane; 24.3
CCOC(=O)c1cc(N)cc2nnc(OC)nc12 + O (water) ⇌ CCO (ethanol) + COc1nnc2cc(N)cc(C(=O)O)c2n1: hydrolysis of the C(=O)-O bond; 2.2
CCOC(=O)c1cc(N)cc2nnc(OC)nc12 + O[N+](=O)[O-] (nitric acid) ⇌ CCOC(=O)c1c([N+](=O)[O-])c(N)cc2nnc(OC)nc12 + O (water): nitration of the aromatic ring with nitric acid; -102.7
NCc1conn1 + ClCl (chlorine) ⇌ NC(Cl)c1conn1 + Cl (hydrogen chloride): chlorination of a saturated carbon; -132.7
NCc1conn1 + ClCl (chlorine) ⇌ NCc1nnoc1Cl + Cl (hydrogen chloride): chlorination of the aromatic ring; -103.5
NCc1conn1 + O[N+](=O)[O-] (nitric acid) ⇌ NCc1nnoc1[N+](=O)[O-] + O (water): nitration of the aromatic ring with nitric acid; -77.1
NCc1conn1 + C (methane) ⇌ CN (methylamine) + Cc1conn1: exchange of groups with methane; 15.2
N#Cc1cocn1 + O[N+](=O)[O-] (nitric acid) ⇌ N#Cc1coc([N+](=O)[O-])n1 + O (water): nitration of the aromatic ring with nitric acid; -66.5
N#Cc1cocn1 + O[N+](=O)[O-] (nitric acid) ⇌ N#Cc1ncoc1[N+](=O)[O-] + O (water): nitration of the aromatic ring with nitric acid; -71.6
N#Cc1cocn1 + ClCl (chlorine) ⇌ N#Cc1coc(Cl)n1 + Cl (hydrogen chloride): chlorination of the aromatic ring; -103.0
N#Cc1cocn1 + ClCl (chlorine) ⇌ N#Cc1ncoc1Cl + Cl (hydrogen chloride): chlorination of the aromatic ring; -101.3
N#Cc1cocn1 + C (methane) ⇌ C#N (hydrogen cyanide) + Cc1cocn1: exchange of groups with methane; 15.7
N#Cc1cocn1 + O (water) ⇌ NC(=O)c1cocn1: addition of water to the C≡N bond; -99.6
Cc1cnccc1C(F)(F)F + C (methane) ⇌ Cc1ccncc1C + FC(F)F (fluoroform): exchange of groups with methane; 11.4
Cc1cnccc1C(F)(F)F + ClCl (chlorine) ⇌ FC(F)(F)c1ccncc1CCl + Cl (hydrogen chloride): chlorination of a saturated carbon; -103.5
Cc1cnccc1C(F)(F)F + ClCl (chlorine) ⇌ Cc1cnc(Cl)cc1C(F)(F)F + Cl (hydrogen chloride): chlorination of the aromatic ring; -125.1
Cc1cnccc1C(F)(F)F + ClCl (chlorine) ⇌ Cc1c(C(F)(F)F)ccnc1Cl + Cl (hydrogen chloride): chlorination of the aromatic ring; -124.4
Cc1cnccc1C(F)(F)F + O[N+](=O)[O-] (nitric acid) ⇌ Cc1cnc([N+](=O)[O-])cc1C(F)(F)F + O (water): nitration of the aromatic ring with nitric acid; -114.3
Cc1cnccc1C(F)(F)F + O[N+](=O)[O-] (nitric acid) ⇌ Cc1c(C(F)(F)F)ccnc1[N+](=O)[O-] + O (water): nitration of the aromatic ring with nitric acid; -105.3
C(Cc1ccccc1)=NCCc1ccccc1 + O[N+](=O)[O-] (nitric acid) ⇌ O=[N+]([O-])c1ccccc1CCN=CCc1ccccc1 + O (water): nitration of the aromatic ring with nitric acid; -106.9
C(Cc1ccccc1)=NCCc1ccccc1 + ClCl (chlorine) ⇌ ClC(CN=CCc1ccccc1)c1ccccc1 + Cl (hydrogen chloride): chlorination of a saturated carbon; -122.5
C(Cc1ccccc1)=NCCc1ccccc1 + ClCl (chlorine) ⇌ ClC(C=NCCc1ccccc1)c1ccccc1 + Cl (hydrogen chloride): chlorination of a saturated carbon; -120.5
C(Cc1ccccc1)=NCCc1ccccc1 + C (methane) ⇌ CCN=CCc1ccccc1 + Cc1ccccc1 (toluene): exchange of groups with methane; 21.5
C(Cc1ccccc1)=NCCc1ccccc1 + ClCl (chlorine) ⇌ Clc1ccc(CC=NCCc2ccccc2)cc1 + Cl (hydrogen chloride): chlorination of the aromatic ring; -124.0
C(Cc1ccccc1)=NCCc1ccccc1 + [H][H] (hydrogen) ⇌ c1ccc(CCNCCc2ccccc2)cc1: hydrogenation of the C=N bond; -83.7
C(Cc1ccccc1)=NCCc1ccccc1 + ClCl (chlorine) ⇌ Clc1cccc(CC=NCCc2ccccc2)c1 + Cl (hydrogen chloride): chlorination of the aromatic ring; -124.5
C(Cc1ccccc1)=NCCc1ccccc1 + O[N+](=O)[O-] (nitric acid) ⇌ O=[N+]([O-])c1ccccc1CC=NCCc1ccccc1 + O (water): nitration of the aromatic ring with nitric acid; -115.5